# Computed electron affinities of radicals (isolated molecules, 298.15 K, from a machine-learned potential, ±0.6 kcal/mol)

radical: anion, electron affinity (kcal/mol)
CC(C)CC(=O)O[CH]S(C)=O: CC(C)CC(=O)O[CH-]S(C)=O, 43.0
C=CCC[S]: C=CCC[S-], 48.6
[CH2]S(=O)COC(=O)CC(C)C: [CH2-]S(=O)COC(=O)CC(C)C, 48.6
[CH2]C(=O)OC1CCN(Cc2ccccc2)C(=O)C1: [CH2-]C(=O)OC1CCN(Cc2ccccc2)C(=O)C1, 49.2
CC(=O)OC1[CH]C(=O)N(Cc2ccccc2)CC1: CC(=O)OC1[CH-]C(=O)N(Cc2ccccc2)CC1, 49.9
CC(C)[CH]C(=O)OCS(C)=O: CC(C)[CH-]C(=O)OCS(C)=O, 53.5
[CH2]S(=O)C(Cc1ccc(Cl)cc1)C(=O)O: [CH2-]S(=O)C(Cc1ccc(Cl)cc1)C(=O)O, 65.0
CS(=O)[C](Cc1ccc(Cl)cc1)C(=O)O: CS(=O)[C-](Cc1ccc(Cl)cc1)C(=O)O, 66.8
CS(=O)C(Cc1ccc(Cl)cc1)C([O])=O: CS(=O)C(Cc1ccc(Cl)cc1)C(=O)[O-], 100.8